## Computed geometry and vibrations (isolated molecules, Å, at the energy minimum)

### COC(=O)[C@H]1C(=O)NC(=O)[C@H]1CCl, C7H8ClNO4

Harmonic vibrations (cm^-1): 27, 47, 73, 120, 132, 143, 157, 200, 222, 252, 280, 356, 401, 430, 565, 584, 616, 637, 660, 699, 777, 788, 805, 849, 917, 944, 966, 1016, 1061, 1160, 1183, 1185, 1200, 1220, 1234, 1253, 1279, 1321, 1360, 1371, 1381, 1386, 1481, 1496, 1498, 1505, 1784, 1807, 1849, 3061, 3071, 3119, 3142, 3157, 3187, 3191, 3622
Zero-point energy: 408 kJ/mol
Entropy at 298.15 K (vibrations below 60 cm^-1 counted as 60): 470.1 J/(mol K)
Rotational constants (GHz): 0.816, 0.691, 0.433

21
COC(=O)[C@H]1C(=O)NC(=O)[C@H]1CCl
C -2.496 1.744 -1.317
O -1.370 1.681 -0.428
C -0.875 0.461 -0.256
O -1.304 -0.539 -0.776
C 0.290 0.460 0.713
C -0.196 -0.264 1.972
O -1.010 0.130 2.763
N 0.451 -1.483 2.020
C 1.379 -1.684 1.015
O 1.999 -2.697 0.826
C 1.490 -0.379 0.238
C 1.641 -0.649 -1.244
Cl 1.782 0.894 -2.131
H -2.203 1.406 -2.308
H -2.789 2.786 -1.335
H -3.302 1.119 -0.944
H 0.550 1.483 0.963
H 0.235 -2.184 2.711
H 2.402 0.107 0.591
H 2.544 -1.220 -1.427
H 0.781 -1.172 -1.647

### COC(=O)[C@H]1C(=O)NC(=O)[C@@H]1CCl, C7H8ClNO4

Harmonic vibrations (cm^-1): 29, 42, 74, 98, 132, 134, 156, 169, 215, 252, 295, 332, 393, 435, 554, 590, 621, 640, 653, 702, 725, 793, 805, 873, 920, 961, 983, 1032, 1076, 1143, 1178, 1186, 1197, 1208, 1232, 1267, 1276, 1313, 1351, 1363, 1379, 1403, 1481, 1498, 1498, 1506, 1796, 1807, 1848, 3067, 3071, 3089, 3092, 3157, 3165, 3190, 3619
Zero-point energy: 407 kJ/mol
Entropy at 298.15 K (vibrations below 60 cm^-1 counted as 60): 474.7 J/(mol K)
Rotational constants (GHz): 0.795, 0.644, 0.401

21
COC(=O)[C@H]1C(=O)NC(=O)[C@@H]1CCl
C -3.028 -0.206 1.776
O -1.609 -0.316 1.588
C -1.200 -0.075 0.346
O -1.917 0.245 -0.567
C 0.291 -0.285 0.205
C 0.560 -1.700 -0.316
O 0.107 -2.730 0.102
N 1.457 -1.579 -1.361
C 1.793 -0.278 -1.688
O 2.605 0.048 -2.514
C 0.944 0.639 -0.821
C 1.782 1.757 -0.242
Cl 0.763 2.837 0.744
H -3.541 -0.926 1.144
H -3.360 0.797 1.527
H -3.197 -0.422 2.824
H 0.756 -0.207 1.188
H 1.832 -2.379 -1.847
H 0.167 1.056 -1.466
H 2.564 1.375 0.410
H 2.230 2.350 -1.032

### CN(O)c1cc(S)nnn1, C4H6N4OS

Harmonic vibrations (cm^-1): 64, 118, 172, 177, 189, 285, 292, 311, 339, 375, 432, 455, 513, 557, 644, 751, 788, 848, 881, 922, 983, 1014, 1044, 1102, 1141, 1164, 1179, 1267, 1346, 1387, 1419, 1451, 1496, 1518, 1543, 1606, 2708, 3043, 3138, 3190, 3242, 3806
Zero-point energy: 292 kJ/mol
Entropy at 298.15 K (vibrations below 60 cm^-1 counted as 60): 406.0 J/(mol K)
Rotational constants (GHz): 2.395, 0.730, 0.566

16
CN(O)c1cc(S)nnn1
C -2.207 -1.078 -0.714
N -0.917 -0.497 -1.057
O -1.098 0.658 -1.852
C -0.015 -0.257 -0.037
C 0.903 0.783 -0.075
C 1.783 0.811 0.988
S 3.007 2.054 1.090
N 1.747 -0.091 1.985
N 0.832 -1.037 1.953
N -0.043 -1.139 0.978
H -2.698 -1.374 -1.635
H -2.828 -0.358 -0.180
H -2.030 -1.946 -0.090
H -0.848 0.367 -2.733
H 0.916 1.511 -0.868
H 3.496 1.593 2.247

### C[C@H](Br)[C@H]1CO1, C4H7BrO

Harmonic vibrations (cm^-1): 84, 171, 249, 260, 294, 341, 478, 657, 818, 862, 946, 976, 1024, 1095, 1122, 1158, 1170, 1206, 1220, 1285, 1326, 1415, 1461, 1498, 1502, 1537, 3045, 3112, 3116, 3126, 3141, 3146, 3214
Zero-point energy: 275 kJ/mol
Entropy at 298.15 K (vibrations below 60 cm^-1 counted as 60): 350.1 J/(mol K)
Rotational constants (GHz): 4.367, 1.357, 1.086

13
C[C@H](Br)[C@H]1CO1
C -0.367 -1.010 -1.448
C -0.046 -0.722 -0.000
Br -1.257 -1.725 1.166
C -0.187 0.727 0.346
C 0.690 1.349 1.328
O 0.915 1.533 -0.077
H -1.393 -0.727 -1.676
H 0.306 -0.428 -2.079
H -0.240 -2.066 -1.675
H 0.951 -1.064 0.267
H -1.164 1.161 0.161
H 0.361 2.235 1.855
H 1.429 0.738 1.831

### C[C@H](Br)[C@@H]1CO1, C4H7BrO

Harmonic vibrations (cm^-1): 68, 191, 240, 283, 294, 354, 541, 649, 801, 865, 932, 985, 1021, 1090, 1103, 1152, 1166, 1189, 1232, 1302, 1377, 1410, 1447, 1497, 1509, 1539, 3051, 3104, 3123, 3134, 3146, 3149, 3218
Zero-point energy: 276 kJ/mol
Entropy at 298.15 K (vibrations below 60 cm^-1 counted as 60): 349.5 J/(mol K)
Rotational constants (GHz): 5.029, 1.269, 1.127

13
C[C@H](Br)[C@@H]1CO1
C -0.920 0.707 0.977
C 0.217 -0.284 0.911
Br 1.843 0.505 1.667
C 0.576 -0.776 -0.464
C 0.295 -0.015 -1.677
O -0.528 -1.128 -1.299
H -0.659 1.641 0.483
H -1.795 0.278 0.489
H -1.163 0.929 2.012
H 0.021 -1.141 1.551
H 1.395 -1.485 -0.488
H 0.908 -0.181 -2.553
H -0.189 0.950 -1.608

### CN(C)c1nccc(C(=O)Nc2ccn(CO)c2)n1, C12H15N5O2

Harmonic vibrations (cm^-1): 26, 33, 49, 63, 73, 89, 100, 110, 120, 134, 152, 176, 222, 237, 282, 318, 333, 342, 372, 406, 433, 449, 467, 566, 572, 585, 622, 632, 660, 676, 697, 714, 765, 782, 788, 812, 831, 841, 866, 926, 994, 1003, 1008, 1009, 1023, 1038, 1080, 1087, 1090, 1094, 1134, 1162, 1171, 1204, 1221, 1236, 1238, 1261, 1298, 1316, 1374, 1384, 1387, 1432, 1437, 1445, 1453, 1456, 1473, 1492, 1494, 1509, 1514, 1517, 1534, 1573, 1590, 1618, 1627, 1636, 1736, 3012, 3018, 3060, 3106, 3109, 3139, 3151, 3173, 3176, 3245, 3246, 3270, 3296, 3587, 3833
Zero-point energy: 718 kJ/mol
Entropy at 298.15 K (vibrations below 60 cm^-1 counted as 60): 585.3 J/(mol K)
Rotational constants (GHz): 0.946, 0.153, 0.134

34
CN(C)c1nccc(C(=O)Nc2ccn(CO)c2)n1
C -4.565 -0.090 -2.837
N -3.509 -0.270 -1.860
C -3.046 -1.622 -1.623
C -2.690 0.769 -1.552
N -3.059 1.997 -1.967
C -2.265 2.999 -1.610
C -1.107 2.830 -0.862
C -0.812 1.524 -0.511
C 0.437 1.234 0.279
O 1.198 2.125 0.625
N 0.609 -0.076 0.546
C 1.689 -0.619 1.242
C 1.868 -2.009 1.483
C 3.027 -2.140 2.203
N 3.545 -0.893 2.419
C 4.826 -0.611 3.003
O 5.897 -0.769 2.106
C 2.739 0.052 1.824
N -1.580 0.488 -0.848
H -4.190 -0.176 -3.861
H -5.011 0.890 -2.716
H -5.320 -0.856 -2.675
H -3.879 -2.299 -1.790
H -2.703 -1.729 -0.599
H -2.226 -1.898 -2.291
H -2.570 3.983 -1.945
H -0.459 3.641 -0.574
H -0.106 -0.687 0.181
H 1.216 -2.808 1.171
H 3.530 -3.016 2.571
H 4.785 0.403 3.403
H 5.010 -1.314 3.811
H 5.771 -0.156 1.378
H 2.952 1.103 1.874